## Conformers (computed, gas phase, atoms numbered as in the SMILES, hydrogens last, ±0.4 kJ/mol)

### N#C/C=C\CCO

{"conformer": "1", "shape": "C3-C4-C5-C6 118°; C4-C5-C6-O7 62°; C5-C6-O7-H14 -179°", "relative_energy_kj_per_mol": 0.00}
{"conformer": "2", "shape": "C3-C4-C5-C6 110°; C4-C5-C6-O7 175°; C5-C6-O7-H14 68°", "relative_energy_kj_per_mol": 3.47}
{"conformer": "3", "shape": "C3-C4-C5-C6 115°; C4-C5-C6-O7 -66°; C5-C6-O7-H14 56°", "relative_energy_kj_per_mol": 3.57}
{"conformer": "4", "shape": "C3-C4-C5-C6 113°; C4-C5-C6-O7 173°; C5-C6-O7-H14 175°", "relative_energy_kj_per_mol": 4.73}
{"conformer": "5", "shape": "C3-C4-C5-C6 2°; C4-C5-C6-O7 71°; C5-C6-O7-H14 -109°", "relative_energy_kj_per_mol": 5.63}

### N#C/C=C/CN

{"conformer": "1", "shape": "C3-C4-C5-N6 -6°; C4-C5-N6-H11 -74°", "relative_energy_kj_per_mol": 0.00}
{"conformer": "2", "shape": "C3-C4-C5-N6 0°; C4-C5-N6-H11 60°", "relative_energy_kj_per_mol": 1.68}
{"conformer": "3", "shape": "C3-C4-C5-N6 -118°; C4-C5-N6-H11 54°", "relative_energy_kj_per_mol": 3.54}
{"conformer": "4", "shape": "C3-C4-C5-N6 124°; C4-C5-N6-H11 -180°", "relative_energy_kj_per_mol": 9.51}

### N#C/C=C\CS

{"conformer": "1", "shape": "C3-C4-C5-S6 114°; C4-C5-S6-H11 -63°", "relative_energy_kj_per_mol": 0.00}
{"conformer": "2", "shape": "C3-C4-C5-S6 114°; C4-C5-S6-H11 69°", "relative_energy_kj_per_mol": 4.73}
{"conformer": "3", "shape": "C3-C4-C5-S6 118°; C4-C5-S6-H11 163°", "relative_energy_kj_per_mol": 6.92}

### N#C/C=C\Cc1ccc(Cl)cc1

{"conformer": "1", "shape": "C3-C4-C5-C6 112°; C4-C5-C6-C7 105°", "relative_energy_kj_per_mol": 0.00}
{"conformer": "2", "shape": "C3-C4-C5-C6 109°; C4-C5-C6-C7 100°", "relative_energy_kj_per_mol": 0.01}

### N#CC/C=C/C1CCC1

{"conformer": "1", "shape": "C2-C3-C4-C5 0°; C4-C5-C6-C7 -128°", "relative_energy_kj_per_mol": 0.00}
{"conformer": "2", "shape": "C2-C3-C4-C5 121°; C4-C5-C6-C7 127°", "relative_energy_kj_per_mol": 2.92}
{"conformer": "3", "shape": "C2-C3-C4-C5 125°; C4-C5-C6-C7 130°", "relative_energy_kj_per_mol": 2.95}
{"conformer": "4", "shape": "C2-C3-C4-C5 0°; C4-C5-C6-C7 54°", "relative_energy_kj_per_mol": 9.02}
{"conformer": "5", "shape": "C2-C3-C4-C5 121°; C4-C5-C6-C7 54°", "relative_energy_kj_per_mol": 11.28}

### N#CC/C=C\C1CCC1

{"conformer": "1", "shape": "C2-C3-C4-C5 122°; C4-C5-C6-C7 129°", "relative_energy_kj_per_mol": 0.00}
{"conformer": "2", "shape": "C2-C3-C4-C5 86°; C4-C5-C6-C7 134°", "relative_energy_kj_per_mol": 1.20}
{"conformer": "3", "shape": "C2-C3-C4-C5 107°; C4-C5-C6-C7 -37°", "relative_energy_kj_per_mol": 3.34}
{"conformer": "4", "shape": "C2-C3-C4-C5 120°; C4-C5-C6-C7 -78°", "relative_energy_kj_per_mol": 7.33}